Bond dissociation enthalpy by substituent, computed (gas phase, 298.15 K, from a machine-learned potential, ±1.9 kJ/mol)

substituent: molecule, product, bond dissociation enthalpy (kJ/mol)
4-methoxyphenyl: COc1ccc(N(O)C(=O)O)cc1, COc1ccc(N(O)[C]=O)cc1 + [OH], 443.5
mercapto: O=C(O)N(O)S, O=[C]N(O)S + [OH], 453.9
trifluoromethoxy: O=C(O)N(O)OC(F)(F)F, O=[C]N(O)OC(F)(F)F + [OH], 457.1
dihydroxyboryl: O=C(O)N(O)B(O)O, O=[C]N(O)B(O)O + [OH], 460.3
methylsulfinyl: CS(=O)N(O)C(=O)O, CS(=O)N(O)[C]=O + [OH], 464.2